# Conformers, computed (isolated molecules, atoms numbered as in the SMILES, hydrogens last, machine-learned potential, ±0.4 kJ/mol)

## CC(C)[C@@H](Br)CCl

conformer,shape,relative energy (kJ/mol)
1,C1-C2-C4-Br5 63°; C2-C4-C6-Cl7 61°,0.00
2,C1-C2-C4-Br5 -174°; C2-C4-C6-Cl7 -54°,7.06
3,C1-C2-C4-Br5 -64°; C2-C4-C6-Cl7 166°,7.93
4,C1-C2-C4-Br5 -77°; C2-C4-C6-Cl7 68°,10.10
5,C1-C2-C4-Br5 -71°; C2-C4-C6-Cl7 166°,10.40

17
CC(C)[C@@H](Br)CCl conformer 1, 0.00 kJ/mol
C -1.344 -0.506 -1.307
C -0.468 0.233 -0.305
C 0.623 1.031 -1.007
C 0.060 -0.707 0.772
Br 1.212 -2.109 0.016
C 0.895 -0.064 1.859
Cl -0.063 1.160 2.748
H -2.123 -1.080 -0.805
H -1.826 0.205 -1.977
H -0.751 -1.193 -1.910
H -1.103 0.935 0.244
H 1.189 1.651 -0.313
H 0.173 1.694 -1.745
H 1.315 0.369 -1.526
H -0.765 -1.259 1.218
H 1.214 -0.801 2.588
H 1.764 0.441 1.450

17
CC(C)[C@@H](Br)CCl conformer 2, 7.06 kJ/mol
C 1.055 1.113 -0.195
C -0.194 0.292 -0.516
C -1.412 1.204 -0.578
C -0.378 -0.808 0.525
Br -1.867 -1.984 0.040
C 0.839 -1.663 0.805
Cl 1.530 -2.396 -0.664
H 1.967 0.525 -0.284
H 1.131 1.949 -0.889
H 1.002 1.526 0.815
H -0.054 -0.191 -1.485
H -2.316 0.655 -0.831
H -1.260 1.979 -1.329
H -1.569 1.697 0.383
H -0.689 -0.369 1.475
H 1.623 -1.053 1.248
H 0.592 -2.476 1.479

17
CC(C)[C@@H](Br)CCl conformer 3, 7.93 kJ/mol
C 0.056 0.743 -1.410
C -0.259 0.569 0.071
C -1.735 0.818 0.349
C 0.203 -0.771 0.644
Br -0.738 -2.276 -0.180
C 1.694 -0.980 0.499
Cl 2.284 -2.320 1.510
H -0.476 0.000 -2.003
H 1.121 0.650 -1.621
H -0.261 1.731 -1.740
H 0.318 1.312 0.634
H -2.355 0.126 -0.218
H -1.965 0.691 1.407
H -2.005 1.833 0.061
H -0.073 -0.835 1.694
H 2.217 -0.085 0.830
H 1.972 -1.207 -0.526

17
CC(C)[C@@H](Br)CCl conformer 4, 10.10 kJ/mol
C -0.628 -1.342 0.606
C 0.322 -0.157 0.713
C -0.350 1.024 1.415
C 0.928 0.240 -0.638
Br 2.344 -1.051 -1.102
C 0.029 0.246 -1.857
Cl -1.212 1.534 -1.770
H -0.163 -2.186 0.097
H -0.924 -1.670 1.601
H -1.537 -1.066 0.069
H 1.170 -0.454 1.331
H 0.304 1.896 1.441
H -0.578 0.745 2.443
H -1.278 1.310 0.926
H 1.456 1.187 -0.555
H 0.609 0.444 -2.751
H -0.493 -0.698 -1.969

## CC(C)[C@@H](Br)Cc1ccc(F)cc1

conformer,shape,relative energy (kJ/mol)
1,C1-C2-C4-Br5 64°; C2-C4-C6-C7 61°; C4-C6-C7-C8 71°,0.00
2,C1-C2-C4-Br5 62°; C2-C4-C6-C7 166°; C4-C6-C7-C8 101°,1.66
3,C1-C2-C4-Br5 -71°; C2-C4-C6-C7 169°; C4-C6-C7-C8 105°,3.57
4,C1-C2-C4-Br5 175°; C2-C4-C6-C7 -61°; C4-C6-C7-C8 86°,7.10
5,C1-C2-C4-Br5 -74°; C2-C4-C6-C7 67°; C4-C6-C7-C8 64°,7.77

## CC(C)[C@@H](C)Br

conformer,shape,relative energy (kJ/mol)
1,C1-C2-C4-C5 -59°,0.00
2,C1-C2-C4-C5 72°,1.92

17
CC(C)[C@@H](C)Br conformer 1, 0.00 kJ/mol
C -1.061 1.114 -0.308
C -0.491 -0.293 -0.192
C -1.373 -1.164 0.692
C 0.970 -0.331 0.246
C 1.923 0.398 -0.676
Br 1.191 0.394 2.064
H -1.079 1.599 0.667
H -2.083 1.070 -0.683
H -0.484 1.737 -0.990
H -0.473 -0.738 -1.195
H -0.959 -2.166 0.803
H -1.468 -0.726 1.685
H -2.371 -1.253 0.264
H 1.277 -1.368 0.363
H 1.730 1.469 -0.679
H 1.798 0.019 -1.693
H 2.954 0.240 -0.370

17
CC(C)[C@@H](C)Br conformer 2, 1.92 kJ/mol
C -1.433 -0.638 -0.691
C -0.401 0.473 -0.506
C 0.814 0.230 -1.391
C -0.053 0.612 0.975
C 0.781 -0.506 1.564
Br 0.895 2.311 1.273
H -1.020 -1.612 -0.428
H -1.747 -0.685 -1.733
H -2.320 -0.467 -0.080
H -0.864 1.415 -0.806
H 1.583 0.984 -1.227
H 1.248 -0.752 -1.199
H 0.524 0.263 -2.440
H -0.969 0.744 1.546
H 1.765 -0.548 1.101
H 0.282 -1.464 1.409
H 0.914 -0.360 2.633

## CC(C)C[C@@H](Br)C(N)=O

conformer,shape,relative energy (kJ/mol)
1,C1-C2-C4-C5 179°; C2-C4-C5-Br6 61°; C4-C5-C7-N8 -103°; C5-C7-N8-H20 -179°,0.00
2,C1-C2-C4-C5 -60°; C2-C4-C5-Br6 -179°; C4-C5-C7-N8 -76°; C5-C7-N8-H20 -176°,1.02
3,C1-C2-C4-C5 -55°; C2-C4-C5-Br6 -54°; C4-C5-C7-N8 -140°; C5-C7-N8-H20 7°,3.86
4,C1-C2-C4-C5 175°; C2-C4-C5-Br6 172°; C4-C5-C7-N8 164°; C5-C7-N8-H20 22°,5.02